Computed conformers (gas phase, atoms numbered as in the SMILES, hydrogens last, from a machine-learned potential, ±0.4 kJ/mol)

CC(=O)CCC[C@H](Br)[Si](C)(C)C

conformer: shape | relative energy (kJ/mol)
1: C1-C2-C4-C5 -174°; C2-C4-C5-C6 70°; C4-C5-C6-C7 -179°; C5-C6-C7-Br8 -65°; C6-C7-Si9-C10 -179° | 0.0
2: C1-C2-C4-C5 170°; C2-C4-C5-C6 -62°; C4-C5-C6-C7 -49°; C5-C6-C7-Br8 -56°; C6-C7-Si9-C10 -178° | 0.1
3: C1-C2-C4-C5 170°; C2-C4-C5-C6 -72°; C4-C5-C6-C7 -179°; C5-C6-C7-Br8 68°; C6-C7-Si9-C10 -44° | 0.6
4: C1-C2-C4-C5 -57°; C2-C4-C5-C6 -60°; C4-C5-C6-C7 177°; C5-C6-C7-Br8 -65°; C6-C7-Si9-C10 -180° | 3.1
5: C1-C2-C4-C5 174°; C2-C4-C5-C6 -71°; C4-C5-C6-C7 -175°; C5-C6-C7-Br8 -64°; C6-C7-Si9-C10 -60° | 4.5

CC(=O)N[C@H](Br)CCC(F)F

1: C1-C2-N4-C5 168°; C2-N4-C5-Br6 -86°; N4-C5-C7-C8 -70°; C5-C7-C8-C9 66°; C7-C8-C9-F10 166° | 0.0
2: C1-C2-N4-C5 174°; C2-N4-C5-Br6 -88°; N4-C5-C7-C8 -177°; C5-C7-C8-C9 172°; C7-C8-C9-F10 61° | 0.6
3: C1-C2-N4-C5 -180°; C2-N4-C5-Br6 -82°; N4-C5-C7-C8 79°; C5-C7-C8-C9 -49°; C7-C8-C9-F10 -52° | 3.6
4: C1-C2-N4-C5 169°; C2-N4-C5-Br6 -85°; N4-C5-C7-C8 -64°; C5-C7-C8-C9 -79°; C7-C8-C9-F10 65° | 4.5
5: C1-C2-N4-C5 -15°; C2-N4-C5-Br6 -76°; N4-C5-C7-C8 -64°; C5-C7-C8-C9 -179°; C7-C8-C9-F10 -59° | 4.9

CC(=O)N[C@H](Br)CCOC(C)=O

1: C1-C2-N4-C5 -176°; C2-N4-C5-Br6 -108°; N4-C5-C7-C8 -54°; C5-C7-C8-O9 -53°; C7-C8-O9-C10 123° | 0.0
2: C1-C2-N4-C5 -5°; C2-N4-C5-Br6 -84°; N4-C5-C7-C8 -75°; C5-C7-C8-O9 64°; C7-C8-O9-C10 -96° | 3.7
3: C1-C2-N4-C5 174°; C2-N4-C5-Br6 -88°; N4-C5-C7-C8 -174°; C5-C7-C8-O9 55°; C7-C8-O9-C10 81° | 6.5
4: C1-C2-N4-C5 -12°; C2-N4-C5-Br6 -75°; N4-C5-C7-C8 66°; C5-C7-C8-O9 -62°; C7-C8-O9-C10 -176° | 9.3
5: C1-C2-N4-C5 168°; C2-N4-C5-Br6 -86°; N4-C5-C7-C8 -64°; C5-C7-C8-O9 -180°; C7-C8-O9-C10 -178° | 12.5